# Reaction thermochemistry, calculated (gas phase, 298.15 K, machine-learned potential, ±0.03 eV)

reaction	heat of reaction (eV)	Gibbs energy of reaction (eV)
C=Cc1ccccc1C(C)=O + chlorine (ClCl) → C=Cc1ccc(Cl)cc1C(C)=O + hydrogen chloride (Cl)	-1.258	-1.240
C=Cc1ccccc1C(C)=O + nitric acid (O[N+](=O)[O-]) → C=Cc1ccc([N+](=O)[O-])cc1C(C)=O + water (O)	-1.308	-1.249
C=Cc1ccccc1C(C)=O + bromine (BrBr) → CC(=O)c1ccccc1C(Br)CBr	-1.166	-0.672
C=Cc1ccccc1C(C)=O + chlorine (ClCl) → C=Cc1cc(Cl)ccc1C(C)=O + hydrogen chloride (Cl)	-1.273	-1.253
C=Cc1ccccc1C(C)=O + methane (C) → ethylene (C=C) + CC(=O)c1ccccc1C	0.231	0.190
C=Cc1ccccc1C(C)=O + nitric acid (O[N+](=O)[O-]) → C=Cc1cc([N+](=O)[O-])ccc1C(C)=O + water (O)	-1.275	-1.219
C=Cc1ccccc1C(C)=O + hydrogen cyanide (C#N) → C=Cc1ccccc1C(C)(O)C#N	-0.334	0.165
C=Cc1ccccc1C(C)=O + methane (C) → C=Cc1ccccc1C + acetaldehyde (CC=O)	0.322	0.209
C=Cc1ccccc1C(F)(F)F + water (O) → CC(O)c1ccccc1C(F)(F)F	-0.446	0.045
C=Cc1ccccc1C(F)(F)F + 1,3-butadiene (C=CC=C) → FC(F)(F)c1ccccc1C1CC=CCC1	-1.651	-1.004
C=Cc1ccccc1C(F)(F)F + methane (C) → ethylene (C=C) + Cc1ccccc1C(F)(F)F	0.236	0.182
C=Cc1ccccc1C(F)(F)F + hydrogen chloride (Cl) → CC(Cl)c1ccccc1C(F)(F)F	-0.613	-0.141
C=Cc1ccccc1C(F)(F)F + hydrogen chloride (Cl) → FC(F)(F)c1ccccc1CCCl	-0.584	-0.124
C=Cc1ccccc1C(F)(F)F + nitric acid (O[N+](=O)[O-]) → C=Cc1c([N+](=O)[O-])cccc1C(F)(F)F + water (O)	-1.009	-0.957
C=Cc1ccccc1C(F)(F)F + hydrogen ([H][H]) → CCc1ccccc1C(F)(F)F	-1.270	-0.893
C=Cc1ccccc1C(F)(F)F + nitric acid (O[N+](=O)[O-]) → C=Cc1cccc([N+](=O)[O-])c1C(F)(F)F + water (O)	-0.863	-0.794
C=Cc1ccccc1C1CC1 + hydrogen bromide (Br) → CC(Br)c1ccccc1C1CC1	-0.731	-0.256
C=Cc1ccccc1C1CC1 + water (O) → CC(O)c1ccccc1C1CC1	-0.425	0.060
C=Cc1ccccc1C1CC1 + hydrogen bromide (Br) → BrCCc1ccccc1C1CC1	-0.680	-0.219
C=Cc1ccccc1C1CC1 + hydrogen ([H][H]) → CCc1ccccc1C1CC1	-1.231	-0.858
C=Cc1ccccc1C1CC1 + nitric acid (O[N+](=O)[O-]) → C=Cc1cc([N+](=O)[O-])ccc1C1CC1 + water (O)	-1.342	-1.287
C=Cc1ccccc1C1CC1 + 1,3-butadiene (C=CC=C) → C1=CCC(c2ccccc2C2CC2)CC1	-1.615	-0.971
C=Cc1ccccc1C1CC1 + chlorine (ClCl) → C=Cc1c(Cl)cccc1C1CC1 + hydrogen chloride (Cl)	-1.170	-1.141
C=Cc1ccccc1C1CC1 + chlorine (ClCl) → C=Cc1ccccc1C1CC1Cl + hydrogen chloride (Cl)	-1.249	-1.225
C=Cc1ccccc1C=C + 1,3-butadiene (C=CC=C) → C=Cc1ccccc1C1CC=CCC1	-1.606	-0.982
C=Cc1ccccc1C=C + nitric acid (O[N+](=O)[O-]) → C=Cc1cccc([N+](=O)[O-])c1C=C + water (O)	-1.102	-1.073
C=Cc1ccccc1C=C + water (O) → C=Cc1ccccc1CCO	-0.336	0.136
C=Cc1ccccc1C=C + chlorine (ClCl) → C=Cc1ccc(Cl)cc1C=C + hydrogen chloride (Cl)	-1.280	-1.280
C=Cc1ccccc1C=C + hydrogen bromide (Br) → C=Cc1ccccc1C(C)Br	-0.726	-0.267
C=Cc1ccccc1C=C + hydrogen chloride (Cl) → C=Cc1ccccc1CCCl	-0.597	-0.160
C=Cc1ccccc1C=C + hydrogen bromide (Br) → C=Cc1ccccc1CCBr	-0.694	-0.254
C=Cc1ccccc1C=C + nitric acid (O[N+](=O)[O-]) → C=Cc1ccc([N+](=O)[O-])cc1C=C + water (O)	-1.338	-1.297
C=Cc1ccccc1C=O + hydrogen ([H][H]) → C=Cc1ccccc1CO	-0.675	-0.299
C=Cc1ccccc1C=O + chlorine (ClCl) → C=Cc1c(Cl)cccc1C=O + hydrogen chloride (Cl)	-1.204	-1.176
C=Cc1ccccc1C=O + nitric acid (O[N+](=O)[O-]) → C=Cc1c(C=O)cccc1[N+](=O)[O-] + water (O)	-1.086	-1.033
C=Cc1ccccc1C=O + hydrogen bromide (Br) → O=Cc1ccccc1CCBr	-0.739	-0.259
C=Cc1ccccc1C=O + nitric acid (O[N+](=O)[O-]) → C=Cc1ccc([N+](=O)[O-])cc1C=O + water (O)	-1.276	-1.218
C=Cc1ccccc1C=O + hydrogen cyanide (C#N) → C=Cc1ccccc1C(O)C#N	-0.374	0.105
C=Cc1ccccc1C=O + water (O) → C=Cc1ccccc1C(O)O	-0.189	0.308
C=Cc1ccccc1C=O + chlorine (ClCl) → C=Cc1cccc(Cl)c1C=O + hydrogen chloride (Cl)	-1.138	-1.116
C=Cc1ccccc1CC + nitric acid (O[N+](=O)[O-]) → C=Cc1cccc([N+](=O)[O-])c1CC + water (O)	-1.211	-1.141
C=Cc1ccccc1CC + water (O) → CCc1ccccc1C(C)O	-0.424	0.064
C=Cc1ccccc1CC + chlorine (ClCl) → C=Cc1cc(Cl)ccc1CC + hydrogen chloride (Cl)	-1.283	-1.266
C=Cc1ccccc1CC + 1,3-butadiene (C=CC=C) → CCc1ccccc1C1CC=CCC1	-1.623	-0.976
C=Cc1ccccc1CC + hydrogen bromide (Br) → CCc1ccccc1CCBr	-0.689	-0.231
C=Cc1ccccc1CC + chlorine (ClCl) → C=Cc1ccccc1CCCl + hydrogen chloride (Cl)	-1.270	-1.251
C=Cc1ccccc1CC + water (O) → CCc1ccccc1CCO	-0.345	0.145
C=Cc1ccccc1CC + hydrogen chloride (Cl) → CCc1ccccc1CCCl	-0.592	-0.138
C=Cc1ccccc1CN + chlorine (ClCl) → C=Cc1c(Cl)cccc1CN + hydrogen chloride (Cl)	-1.197	-1.156
C=Cc1ccccc1CN + chlorine (ClCl) → C=Cc1cccc(Cl)c1CN + hydrogen chloride (Cl)	-1.260	-1.241
C=Cc1ccccc1CN + hydrogen bromide (Br) → CC(Br)c1ccccc1CN	-0.745	-0.272
C=Cc1ccccc1CN + water (O) → CC(O)c1ccccc1CN	-0.540	-0.013
C=Cc1ccccc1CN + hydrogen chloride (Cl) → NCc1ccccc1CCCl	-0.576	-0.124
C=Cc1ccccc1CN + nitric acid (O[N+](=O)[O-]) → C=Cc1ccc([N+](=O)[O-])cc1CN + water (O)	-1.356	-1.293
C=Cc1ccccc1CN + 1,3-butadiene (C=CC=C) → NCc1ccccc1C1CC=CCC1	-1.620	-0.976
C=Cc1ccccc1CN + methane (C) → ethylene (C=C) + Cc1ccccc1CN	0.273	0.223
C=Cc1ccccc1CO + bromine (BrBr) → OCc1ccccc1C(Br)CBr	-1.182	-0.680
C=Cc1ccccc1CO + water (O) → CC(O)c1ccccc1CO	-0.458	0.059
C=Cc1ccccc1CO + nitric acid (O[N+](=O)[O-]) → C=Cc1c(CO)cccc1[N+](=O)[O-] + water (O)	-1.100	-1.036
C=Cc1ccccc1CO + chlorine (ClCl) → C=Cc1cccc(Cl)c1CO + hydrogen chloride (Cl)	-1.242	-1.225
C=Cc1ccccc1CO + water (O) → OCCc1ccccc1CO	-0.383	0.113
C=Cc1ccccc1CO + nitric acid (O[N+](=O)[O-]) → C=Cc1ccc([N+](=O)[O-])cc1CO + water (O)	-1.330	-1.271
C=Cc1ccccc1CO + chlorine (ClCl) → C=Cc1ccccc1C(O)Cl + hydrogen chloride (Cl)	-1.402	-1.361
C=Cc1ccccc1CO + chlorine (ClCl) → C=Cc1c(Cl)cccc1CO + hydrogen chloride (Cl)	-1.176	-1.150
C=Cc1ccccc1N + chlorine (ClCl) → C=Cc1cccc(Cl)c1N + hydrogen chloride (Cl)	-1.327	-1.300
C=Cc1ccccc1N + hydrogen ([H][H]) → CCc1ccccc1N	-1.230	-0.856
C=Cc1ccccc1N + hydrogen bromide (Br) → Nc1ccccc1CCBr	-0.686	-0.230
C=Cc1ccccc1N + nitric acid (O[N+](=O)[O-]) → C=Cc1cc([N+](=O)[O-])ccc1N + water (O)	-1.407	-1.349
C=Cc1ccccc1N + 1,3-butadiene (C=CC=C) → Nc1ccccc1C1CC=CCC1	-1.604	-0.960
C=Cc1ccccc1N + bromine (BrBr) → Nc1ccccc1C(Br)CBr	-1.209	-0.705
C=Cc1ccccc1N + hydrogen chloride (Cl) → CC(Cl)c1ccccc1N	-0.686	-0.203
C=Cc1ccccc1N + chlorine (ClCl) → C=Cc1c(N)cccc1Cl + hydrogen chloride (Cl)	-1.248	-1.214
C=Cc1ccccc1N(C)C + 1,3-butadiene (C=CC=C) → CN(C)c1ccccc1C1CC=CCC1	-1.554	-0.921
C=Cc1ccccc1N(C)C + nitric acid (O[N+](=O)[O-]) → C=Cc1c(N(C)C)cccc1[N+](=O)[O-] + water (O)	-1.094	-1.044
C=Cc1ccccc1N(C)C + water (O) → CC(O)c1ccccc1N(C)C	-0.420	0.080
C=Cc1ccccc1N(C)C + nitric acid (O[N+](=O)[O-]) → C=Cc1cccc([N+](=O)[O-])c1N(C)C + water (O)	-1.108	-1.055
C=Cc1ccccc1N(C)C + hydrogen ([H][H]) → CCc1ccccc1N(C)C	-1.174	-0.819
C=Cc1ccccc1N(C)C + water (O) → CN(C)c1ccccc1CCO	-0.356	0.143
C=Cc1ccccc1N(C)C + bromine (BrBr) → CN(C)c1ccccc1C(Br)CBr	-1.163	-0.671
C=Cc1ccccc1N(C)C + hydrogen bromide (Br) → CN(C)c1ccccc1CCBr	-0.644	-0.198
C=Cc1ccccc1O + water (O) → OCCc1ccccc1O	-0.455	0.053
C=Cc1ccccc1O + hydrogen bromide (Br) → Oc1ccccc1CCBr	-0.704	-0.244
C=Cc1ccccc1O + hydrogen chloride (Cl) → CC(Cl)c1ccccc1O	-0.685	-0.192
C=Cc1ccccc1O + nitric acid (O[N+](=O)[O-]) → C=Cc1c(O)cccc1[N+](=O)[O-] + water (O)	-1.200	-1.117
C=Cc1ccccc1O + hydrogen ([H][H]) → CCc1ccccc1O	-1.256	-0.877
C=Cc1ccccc1O + nitric acid (O[N+](=O)[O-]) → C=Cc1ccc([N+](=O)[O-])cc1O + water (O)	-1.330	-1.268
C=Cc1ccccc1O + hydrogen chloride (Cl) → Oc1ccccc1CCCl	-0.608	-0.151
C=Cc1ccccc1O + bromine (BrBr) → Oc1ccccc1C(Br)CBr	-1.193	-0.678
C=Cc1ccccc1S + hydrogen bromide (Br) → Sc1ccccc1CCBr	-0.696	-0.237
C=Cc1ccccc1S + hydrogen chloride (Cl) → Sc1ccccc1CCCl	-0.599	-0.145
C=Cc1ccccc1S + nitric acid (O[N+](=O)[O-]) → C=Cc1ccc([N+](=O)[O-])cc1S + water (O)	-1.296	-1.233
C=Cc1ccccc1S + water (O) → CC(O)c1ccccc1S	-0.449	0.037
C=Cc1ccccc1S + hydrogen ([H][H]) → CCc1ccccc1S	-1.265	-0.894
C=Cc1ccccc1S + nitric acid (O[N+](=O)[O-]) → C=Cc1c(S)cccc1[N+](=O)[O-] + water (O)	-1.082	-1.031
C=Cc1ccccc1S + hydrogen chloride (Cl) → CC(Cl)c1ccccc1S	-0.645	-0.157
C=Cc1ccccc1S + chlorine (ClCl) → C=Cc1c(S)cccc1Cl + hydrogen chloride (Cl)	-1.165	-1.138